Reaction energies, calculated (gas phase, 298.15 K, ±0.03 eV):

| reaction | type | heat of reaction (eV) |
| --- | --- | --- |
| CCC1CCCC1N + ClCl (chlorine) = CCC1CC(Cl)CC1N + Cl (hydrogen chloride) | chlorination of a saturated carbon | -1.365 |
| CCC1CCCC1N + ClCl (chlorine) = NC1CCCC1CCCl + Cl (hydrogen chloride) | chlorination of a saturated carbon | -1.275 |
| CCC1CCCC1N + C (methane) = CC (ethane) + CC1CCCC1N | exchange of groups with methane | 0.109 |
| CCC1CCCC1O + ClCl (chlorine) = CCC1C(O)CCC1Cl + Cl (hydrogen chloride) | chlorination of a saturated carbon | -1.386 |
| CCC1CCCC1O = CCC1=CCCC1 + O (water) | loss of water | 0.285 |
| CCC1CCCC1O = CCC1C=CCC1 + O (water) | loss of water | 0.370 |
| CCC1CCCC1O = CCC1CCCC1=O + [H][H] (hydrogen) | loss of hydrogen from the alcohol | 0.488 |
| CCC1CCCC1OC + ClCl (chlorine) = CCC1(Cl)CCCC1OC + Cl (hydrogen chloride) | chlorination of a saturated carbon | -1.479 |
| CCC1CCCC1OC + ClCl (chlorine) = CCC1CCCC1OCCl + Cl (hydrogen chloride) | chlorination of a saturated carbon | -1.440 |
| CCC1CCCC1OC + C (methane) = CC (ethane) + COC1CCCC1C | exchange of groups with methane | 0.112 |
| CCC1CCCC1S + C (methane) = CC (ethane) + CC1CCCC1S | exchange of groups with methane | 0.109 |
| CCC1CCCC1S + ClCl (chlorine) = CC(Cl)C1CCCC1S + Cl (hydrogen chloride) | chlorination of a saturated carbon | -1.401 |
| CCC1CCCC1S + ClCl (chlorine) = CCC1(Cl)CCCC1S + Cl (hydrogen chloride) | chlorination of a saturated carbon | -1.469 |
| CN(C)C1CCCC1N + ClCl (chlorine) = CN(CCl)C1CCCC1N + Cl (hydrogen chloride) | chlorination of a saturated carbon | -1.479 |
| CN(C)C1CCCC1N + ClCl (chlorine) = CN(C)C1(Cl)CCCC1N + Cl (hydrogen chloride) | chlorination of a saturated carbon | -1.607 |
| CN(C)C1CCCC1S + ClCl (chlorine) = CN(C)C1CC(Cl)CC1S + Cl (hydrogen chloride) | chlorination of a saturated carbon | -1.335 |
| CN(C)C1CCCC1S + ClCl (chlorine) = CN(CCl)C1CCCC1S + Cl (hydrogen chloride) | chlorination of a saturated carbon | -1.469 |
| COC1CCCC1Br + N (ammonia) = COC1CCCC1N + Br (hydrogen bromide) | exchange of bromine for amino | 0.234 |
| COC1CCCC1Br = COC1C=CCC1 + Br (hydrogen bromide) | loss of hydrogen bromide | 0.742 |
| COC1CCCC1Br = COC1=CCCC1 + Br (hydrogen bromide) | loss of hydrogen bromide | 0.530 |
| COC1CCCC1Br + ClCl (chlorine) = ClCOC1CCCC1Br + Cl (hydrogen chloride) | chlorination of a saturated carbon | -1.381 |
| COC1CCCC1C#N + O (water) = COC1CCCC1C(N)=O | addition of water to the C≡N bond | -0.815 |
| COC1CCCC1C#N + ClCl (chlorine) = COC1(Cl)CCCC1C#N + Cl (hydrogen chloride) | chlorination of a saturated carbon | -1.435 |
| COC1CCCC1C#N + ClCl (chlorine) = COC1C(Cl)CCC1C#N + Cl (hydrogen chloride) | chlorination of a saturated carbon | -1.266 |
| COC1CCCC1C#N + C (methane) = C#N (hydrogen cyanide) + COC1CCCC1C | exchange of groups with methane | 0.436 |
| COC1CCCC1CN + C (methane) = CN (methylamine) + COC1CCCC1C | exchange of groups with methane | 0.219 |
| COC1CCCC1CN + ClCl (chlorine) = COC1CCCC1C(N)Cl + Cl (hydrogen chloride) | chlorination of a saturated carbon | -1.596 |
| COC1CCCC1CN + ClCl (chlorine) = COC1CCCC1(Cl)CN + Cl (hydrogen chloride) | chlorination of a saturated carbon | -1.469 |
| COC1CCCC1N + ClCl (chlorine) = COC1CCC(Cl)C1N + Cl (hydrogen chloride) | chlorination of a saturated carbon | -1.405 |
| COC1CCCC1N + ClCl (chlorine) = COC1CC(Cl)CC1N + Cl (hydrogen chloride) | chlorination of a saturated carbon | -1.347 |
| COC1CCCC1SC + ClCl (chlorine) = COC1CCC(Cl)C1SC + Cl (hydrogen chloride) | chlorination of a saturated carbon | -1.329 |
| COC1CCCC1SC + ClCl (chlorine) = COC1(Cl)CCCC1SC + Cl (hydrogen chloride) | chlorination of a saturated carbon | -1.481 |
| COC1CCCC1SC + OO (hydrogen peroxide) = COC1CCCC1S(C)=O + O (water) | oxidation of the sulfur atom with hydrogen peroxide | -2.322 |
| COOC1CCCC1 + ClCl (chlorine) = COOC1CCC(Cl)C1 + Cl (hydrogen chloride) | chlorination of a saturated carbon | -1.400 |
| COOC1CCCC1 + [H][H] (hydrogen) = CO (methanol) + OC1CCCC1 (hydroxycyclopentane) | reduction of the peroxide with hydrogen | -2.903 |
| COOC1CCCC1 + ClCl (chlorine) = COOC1CCCC1Cl + Cl (hydrogen chloride) | chlorination of a saturated carbon | -1.402 |